## Heats of reaction, computed (isolated molecules, 298.15 K, machine-learned potential, ±3 kJ/mol)

| reaction | type | reaction enthalpy (kJ/mol) | ΔG (kJ/mol) |
| --- | --- | --- | --- |
| CN=NCC#N + ClCl ⇌ CN=NC(Cl)C#N + Cl | chlorination of a saturated carbon | -96.0 | -93.9 |
| NC(=O)C[SiH2]c1ccc(Cl)cc1 + ClCl ⇌ NC(=O)C[SiH2]c1ccc(Cl)c(Cl)c1 + Cl | chlorination of the aromatic ring | -114.0 | -111.2 |
| CN(CCl)N=O + O ⇌ CN(CO)N=O + Cl | exchange of chlorine for hydroxyl | 7.3 | 9.3 |
| CSC1CC(OC(C)=O)C(=O)O1 + ClCl ⇌ CSC1CC(Cl)(OC(C)=O)C(=O)O1 + Cl | chlorination of a saturated carbon | -110.2 | -103.7 |
| OCc1ccncc1-c1ccccc1 + ClCl ⇌ OCc1c(Cl)cncc1-c1ccccc1 + Cl | chlorination of the aromatic ring | -123.8 | -120.3 |
| N#CC(=CC=O)C1CC1 + Cl ⇌ N#CC(Cl)(CC=O)C1CC1 | addition of hydrogen chloride to the C=C bond | -29.6 | 15.8 |
| CCC1CCCC(OC)N1 + C ⇌ CC + COC1CCCC(C)N1 | exchange of groups with methane | 10.1 | 6.7 |
| CCC(=O)Nc1cccc(N)c1 + O[N+](=O)[O-] ⇌ CCC(=O)Nc1cc(N)cc([N+](=O)[O-])c1 + O | nitration of the aromatic ring with nitric acid | -131.0 | -124.5 |
| CN(C)c1cccc(CN)c1C(C)(C)C + O[N+](=O)[O-] ⇌ CN(C)c1cc([N+](=O)[O-])cc(CN)c1C(C)(C)C + O | nitration of the aromatic ring with nitric acid | -133.3 | -127.2 |
| NC(=O)c1ccnc(N)c1 + ClCl ⇌ NC(=O)c1ccnc(N)c1Cl + Cl | chlorination of the aromatic ring | -112.0 | -109.3 |
| NC(=O)c1ccc2ccc(CO)cc2n1 + O[N+](=O)[O-] ⇌ NC(=O)c1nc2cc(CO)ccc2cc1[N+](=O)[O-] + O | nitration of the aromatic ring with nitric acid | -84.0 | -77.1 |